# Bonds broken and formed, computed (isolated molecules, 298.15 K, bond dissociation enthalpies in kcal/mol, machine-learned potential, ±0.5 kcal/mol)

NCC1CCCC(O)C1 + hydrogen chloride, Cl -> NCC1CCCC(O)C1Cl + hydrogen, [H][H]
Broken: C-H in NCC1CCCC(O)C1 99.9, Cl-H in hydrogen chloride, Cl 103.0
Formed: C-Cl in NCC1CCCC(O)C1Cl 88.1, H-H in hydrogen, [H][H] 104.1
ΔH = 202.9 - 192.2 = 10.7 kcal/mol

NCC1CCCC([N+](=O)[O-])C1 + hydrogen fluoride, F -> O=[N+]([O-])C1CCCC(F)C1 + methylamine, CN
Broken: C-C in NCC1CCCC([N+](=O)[O-])C1 81.8, F-H in hydrogen fluoride, F 136.3
Formed: C-F in O=[N+]([O-])C1CCCC(F)C1 114.7, C-H in methylamine, CN 92.7
ΔH = 218.1 - 207.4 = 10.7 kcal/mol